Calculated positions (Å), relaxed positions (Å), forces (eV/Å, ±0.009) and work on the way back, half of force times distance (eV), distorted molecules. Atoms in the order of the SMILES, hydrogens last

C=C/C=C/[C@@H](OC=C)[Si](C)(C)C

{"atoms": ["C", "C", "C", "C", "C", "O", "C", "C", "Si", "C", "C", "C", "H", "H", "H", "H", "H", "H", "H", "H", "H", "H", "H", "H", "H", "H", "H", "H", "H", "H"],
 "positions": [[3.032, 2.061, -2.723], [1.589, 1.609, -2.445], [1.331, 0.615, -1.397], [-0.004, 0.345, -1.024], [-0.503, -0.794, -0.097], [0.473, -1.316, 0.409], [0.984, -2.512, -0.795], [0.486, -2.981, -1.854], [-0.935, 0.137, 1.42], [-2.29, 1.312, 1.104], [0.522, 0.91, 2.192], [-1.654, -1.266, 2.709], [3.757, 1.425, -2.196], [3.091, 2.877, -3.389], [0.797, 2.274, -2.878], [2.091, 0.001, -0.845], [-0.767, 0.792, -1.836], [-1.316, -1.235, -0.834], [1.518, -3.161, -0.098], [0.726, -3.564, -2.501], [-0.274, -2.113, -2.362], [-3.179, 0.919, 0.502], [-2.856, 1.814, 1.844], [-2.251, 2.182, 0.505], [0.024, 1.509, 3.221], [1.289, 0.224, 2.591], [0.68, 1.986, 1.689], [-1.066, -1.845, 2.601], [-2.104, -0.656, 3.411], [-2.679, -1.56, 2.134]],
 "relaxed_positions": [[2.922, 1.962, -2.657], [1.65, 1.682, -2.349], [1.255, 0.649, -1.409], [-0.023, 0.367, -1.123], [-0.483, -0.648, -0.131], [0.553, -1.544, 0.286], [0.875, -2.559, -0.559], [0.404, -2.79, -1.784], [-1.098, 0.176, 1.478], [-2.426, 1.409, 1.021], [0.355, 1.019, 2.278], [-1.791, -1.161, 2.576], [3.737, 1.413, -2.206], [3.172, 2.739, -3.364], [0.85, 2.246, -2.819], [2.044, 0.078, -0.932], [-0.812, 0.938, -1.604], [-1.309, -1.231, -0.557], [1.604, -3.208, -0.094], [0.761, -3.66, -2.311], [-0.296, -2.139, -2.281], [-3.243, 0.933, 0.478], [-2.849, 1.864, 1.918], [-2.027, 2.211, 0.4], [0.065, 1.494, 3.216], [1.142, 0.295, 2.491], [0.771, 1.785, 1.622], [-1.032, -1.916, 2.783], [-2.127, -0.749, 3.529], [-2.642, -1.658, 2.108]],
 "forces": [[-6.343, -3.278, 2.016], [5.478, 2.061, -0.064], [-2.702, -0.76, 0.825], [0.16, 1.066, -3.992], [-6.802, 7.339, -5.875], [7.612, -9.165, -0.369], [2.406, -0.611, 6.715], [-7.001, 10.939, 2.293], [-2.768, -0.937, 2.504], [-2.914, 0.252, -1.706], [-1.561, 4.455, 2.491], [-15.119, 14.027, -4.055], [0.147, 0.926, -0.692], [0.893, 0.527, -0.507], [0.551, -1.125, 0.519], [-0.271, 1.107, -0.826], [1.3, -0.691, 2.267], [1.121, -0.275, 1.973], [0.624, 0.7, -0.252], [3.123, -7.541, -6.745], [1.491, -2.229, 1.161], [1.14, -0.712, 0.739], [-0.202, -0.154, 2.038], [1.663, 1.09, -1.178], [1.06, -2.144, -2.335], [0.126, 0.952, -0.664], [0.933, -2.751, 0.545], [13.109, -13.598, -0.398], [0.34, 0.372, 2.687], [2.407, 0.159, 0.883]],
 "work": [[0.578], [0.239], [0.085], [0.208], [0.568], [1.372], [0.676], [1.412], [0.28], [0.281], [0.48], [2.042], [-0.004], [-0.007], [0.046], [0.085], [0.183], [0.277], [0.01], [-0.224], [0.06], [-0.05], [0.071], [0.264], [0.044], [0.058], [0.301], [0.669], [0.137], [0.025]]}

Sum of the work: 10.164 eV. Energy above the relaxed shape: 11.085 eV

CN(C)CC(=S)N(C)C

{"atoms": ["C", "N", "C", "C", "C", "S", "N", "C", "C", "H", "H", "H", "H", "H", "H", "H", "H", "H", "H", "H", "H", "H", "H"],
 "positions": [[0.327, -1.946, -0.913], [-0.698, -1.16, -0.305], [-1.897, -1.946, -0.119], [-0.281, -0.587, 0.952], [0.881, 0.373, 0.873], [2.285, -0.01, 1.612], [0.66, 1.49, 0.135], [-0.551, 1.877, -0.389], [1.822, 2.452, 0.048], [1.242, -1.349, -1.042], [0.616, -2.781, -0.271], [0.003, -2.332, -1.855], [-2.693, -1.364, 0.27], [-1.696, -2.81, 0.578], [-2.23, -2.386, -1.08], [-1.128, -0.077, 1.427], [0.006, -1.369, 1.669], [-0.462, 2.175, -1.464], [-1.327, 1.099, -0.403], [-0.978, 2.801, 0.133], [2.651, 1.966, -0.403], [2.065, 2.784, 0.999], [1.436, 3.245, -0.585]],
 "relaxed_positions": [[0.343, -1.948, -0.904], [-0.72, -1.154, -0.306], [-1.905, -1.972, -0.113], [-0.302, -0.607, 0.98], [0.87, 0.35, 0.864], [2.314, -0.028, 1.591], [0.686, 1.478, 0.168], [-0.584, 1.901, -0.403], [1.78, 2.427, 0.049], [1.224, -1.331, -1.065], [0.633, -2.797, -0.268], [0.002, -2.329, -1.865], [-2.711, -1.364, 0.298], [-1.724, -2.814, 0.572], [-2.23, -2.374, -1.072], [-1.155, -0.082, 1.42], [0.002, -1.394, 1.678], [-0.433, 2.173, -1.447], [-1.303, 1.095, -0.37], [-0.959, 2.775, 0.131], [2.648, 1.945, -0.395], [2.076, 2.794, 1.032], [1.449, 3.255, -0.574]],
 "forces": [[1.264, 0.191, 0.484], [-0.835, 0.743, -0.341], [0.732, -1.617, -0.314], [-0.258, -0.385, 0.942], [-1.077, 0.356, -1.069], [0.748, 0.046, 0.328], [3.774, -0.836, 1.681], [-3.202, 2.05, -1.509], [-2.753, -0.881, -1.724], [-0.37, -0.136, -0.134], [0.048, -0.383, 0.143], [-0.223, -0.145, -0.623], [-0.676, 0.627, 0.44], [-0.267, 0.55, -0.374], [0.263, 0.312, 0.431], [-0.039, 0.029, -0.249], [0.097, -0.023, -0.087], [0.141, -0.179, 0.693], [0.597, 0.202, 0.277], [0.521, -1.08, -0.455], [0.687, -0.405, -0.333], [0.51, 0.69, 1.767], [0.318, 0.271, 0.028]],
 "work": [[0.012], [0.012], [0.017], [0.02], [0.007], [0.007], [0.082], [0.088], [0.068], [0.004], [0.004], [0.003], [0.012], [0.004], [0.004], [0.001], [0.0], [0.008], [0.011], [0.019], [0.002], [0.035], [0.004]]}

Sum of the work: 0.423 eV. Energy above the relaxed shape: 0.412 eV